Distorted molecules: calculated positions (Å) and forces (meV/Å, ±9); atoms in the order of the SMILES, hydrogens last

C#CC/C=C\O[C@H](C=C)[C@H]1CO1:

Energy above the relaxed shape: 8544 meV

atom x y z Fx Fy Fz
C1 2.868 -1.351 -3.742 -1822 73 10009
C2 2.638 -1.347 -2.434 1894 146 -11591
C3 2.333 -1.403 -1.114 -461 2217 7409
C4 2.206 0.238 -0.378 16417 -5744 -11512
C5 1.235 0.683 0.048 -15139 5785 9722
O6 0.219 -0.154 0.759 7028 -2872 -3621
C7 -0.772 0.458 1.237 -7941 647 -813
C8 -1.847 -0.610 1.746 4517 440 394
C9 -1.418 -1.900 1.755 -8691 2747 5427
C10 -1.630 1.110 0.164 -4404 -1336 -3987
C11 -2.504 2.378 0.443 4622 -3252 7442
O12 -1.370 2.334 -0.264 4598 5517 -1303
H13 3.103 -1.370 -4.741 386 -3 -1607
H14 3.279 -1.808 -0.457 -2804 300 -1476
H15 1.229 -1.656 -0.806 2411 -560 -651
H16 3.020 1.068 -0.962 -2338 -2647 2062
H17 1.012 1.689 0.412 403 73 -787
H18 -0.572 1.296 1.850 288 728 1691
H19 -2.601 -0.071 2.271 -886 -699 431
H20 -0.708 -2.310 1.289 5770 -2462 -3516
H21 -2.065 -2.596 2.399 869 774 -1355
H22 -2.044 0.696 -1.011 1131 -859 4008
H23 -3.291 2.592 -0.014 -6630 1362 -4078
H24 -2.557 2.720 1.576 781 -377 -2297

CC(=O)[C@H](C#N)C[Si](C)(C)C:

Energy above the relaxed shape: 348 meV

atom x y z Fx Fy Fz
C1 1.904 0.275 2.743 -118 -1232 1635
C2 0.521 -0.014 2.190 3993 -2363 -1051
O3 -0.433 0.567 2.500 -3331 1913 979
C4 0.452 -1.211 1.187 252 756 -526
C5 1.694 -1.356 0.395 587 235 -442
N6 2.660 -1.419 -0.258 -970 3 683
C7 -0.788 -1.100 0.308 683 -493 -1120
Si8 -0.804 0.174 -1.089 188 682 -1
C9 -0.020 -0.532 -2.655 -448 -650 1245
C10 -2.612 0.649 -1.398 1575 -300 -314
C11 0.187 1.697 -0.563 -432 159 96
H12 1.797 0.951 3.602 135 -219 -368
H13 2.456 -0.672 3.076 -890 1205 -528
H14 2.497 0.721 1.985 596 472 -717
H15 0.410 -2.086 1.806 -142 -583 496
H16 -0.966 -2.056 -0.184 18 -217 23
H17 -1.625 -0.931 0.926 -945 280 859
H18 -0.617 -1.422 -2.938 495 441 -166
H19 -0.069 0.233 -3.404 30 217 -637
H20 1.023 -0.810 -2.452 -324 1 -234
H21 -3.008 1.088 -0.513 -529 212 705
H22 -3.136 -0.247 -1.683 -533 -204 -104
H23 -2.648 1.384 -2.193 -154 70 -263
H24 -0.269 2.203 0.319 498 -459 -441
H25 0.163 2.434 -1.377 122 -172 88
H26 1.240 1.422 -0.387 -355 247 105